A distorted molecule, computed positions (Å), relaxed positions (Å), forces (meV/Å, ±9) and work on the way back, half of force times distance (meV). Atoms in the order of the SMILES, hydrogens last

CCCC[C@@H](Br)[C@H]1CO1

atom x y z x0 y0 z0 Fx Fy Fz work
C1 -0.482 3.481 -0.306 -0.500 3.495 -0.274 -357 440 2717 50
C2 -0.284 2.064 -0.751 -0.306 2.066 -0.762 -778 -258 -1566 17
C3 -0.152 1.079 0.364 -0.151 1.081 0.387 -514 -359 637 7
C4 -0.002 -0.359 -0.096 0.013 -0.351 -0.098 -339 -114 -198 -3
C5 0.241 -1.348 1.033 0.250 -1.346 1.017 -2333 -573 -1830 4
Br6 -1.413 -1.589 2.122 -1.367 -1.574 2.104 348 123 -201 11
C7 0.605 -2.725 0.580 0.662 -2.727 0.585 1152 -708 199 34
C8 0.331 -3.279 -0.745 0.354 -3.269 -0.734 258 741 143 7
O9 1.650 -2.788 -0.436 1.669 -2.786 -0.426 -626 -50 167 -5
H10 -0.596 4.186 -1.081 -0.608 4.191 -1.105 67 633 -1157 15
H11 -1.409 3.609 0.326 -1.390 3.574 0.350 841 -374 -558 8
H12 0.354 3.833 0.353 0.353 3.817 0.323 -553 -333 -607 12
H13 0.599 2.008 -1.392 0.575 2.012 -1.404 11 -33 -57 0
H14 -1.155 1.766 -1.400 -1.158 1.768 -1.379 740 199 490 4
H15 -1.017 1.161 1.019 -1.020 1.148 1.046 -236 -25 63 1
H16 0.682 1.356 0.989 0.719 1.362 0.989 568 59 237 11
H17 -0.880 -0.677 -0.694 -0.867 -0.648 -0.672 410 211 328 9
H18 0.871 -0.412 -0.744 0.877 -0.417 -0.766 130 -158 -156 3
H19 0.922 -0.964 1.698 0.986 -0.960 1.721 1651 690 1636 73
H20 0.828 -3.431 1.396 0.812 -3.426 1.400 -395 331 -405 3
H21 -0.199 -2.708 -1.487 -0.193 -2.670 -1.447 -125 328 -33 5
H22 0.246 -4.328 -0.892 0.283 -4.341 -0.857 80 -771 151 9

Sum of the work: 275 meV. Energy above the relaxed shape: 272 meV